Geometry and vibrations (computed, isolated molecules, Å, at the energy minimum):

C#C[SiH2]CO, C3H6OSi:

11
C#C[SiH2]CO C3H6OSi
O -1.0040 -1.2420 -1.1118
H -0.3376 3.4269 -0.8845
H 2.0980 -0.6461 -0.2259
H 1.2534 -0.1203 1.9761
C 0.4074 1.4379 -0.0662
H -1.1550 -0.3136 -1.3080
H -1.3602 -1.1122 0.9445
Si 0.9213 -0.2086 0.5423
H -0.2746 -2.3787 0.3992
C -0.5518 -1.3366 0.2409
C 0.0031 2.4932 -0.5065

Harmonic vibrations (cm^-1): 77, 131, 227, 230, 336, 380, 561, 613, 680, 693, 703, 722, 816, 891, 962, 1047, 1170, 1299, 1399, 1477, 2088, 2261, 2277, 3009, 3093, 3445, 3810
Zero-point energy: 49.2 kcal/mol
Entropy at 298.15 K (vibrations below 60 cm^-1 counted as 60): 342.0 J/(mol K)
Rotational constants (GHz): 5.907, 2.766, 2.024

C#C[SiH2]COC(C)=O, C5H8O2Si:

16
C#C[SiH2]COC(C)=O C5H8O2Si
H 0.8226 -3.9529 0.9330
H -0.8076 1.1093 -2.2441
C -0.4462 3.2032 -0.5801
H -0.8394 -3.3607 0.6890
O 1.5908 -1.5421 1.3517
H 0.2260 0.6638 1.2546
C 0.1996 -3.2558 0.3849
C 0.2718 0.4170 0.1931
Si -0.9170 1.4584 -0.8186
H 0.2544 -3.4621 -0.6818
H 0.1861 5.3638 -0.2483
H 1.3052 0.5678 -0.1223
C 0.6650 -1.8566 0.6526
H -2.2993 1.2533 -0.3571
O -0.1028 -0.9603 -0.0048
C -0.1093 4.3540 -0.4020

Harmonic vibrations (cm^-1): 39, 48, 58, 65, 161, 180, 227, 263, 309, 435, 502, 606, 627, 647, 696, 701, 708, 774, 848, 867, 916, 970, 1000, 1073, 1075, 1240, 1262, 1322, 1411, 1480, 1481, 1488, 1807, 2092, 2275, 2278, 3051, 3068, 3101, 3142, 3183, 3445
Zero-point energy: 72.8 kcal/mol
Entropy at 298.15 K (vibrations below 60 cm^-1 counted as 60): 427.3 J/(mol K)
Rotational constants (GHz): 5.443, 0.663, 0.599

C#C[SiH2]COC(F)(F)F, C4H5F3OSi:

14
C#C[SiH2]COC(F)(F)F C4H5F3OSi
C -0.2619 -2.4651 -2.7721
H -0.7265 -2.9733 -3.5827
C -0.4086 1.9122 1.7855
H 1.3371 -1.9543 0.6343
H 2.2622 -0.3269 -0.8943
O 0.3653 0.9604 1.2486
C -0.2246 0.2560 0.1357
C 0.2729 -1.8903 -1.8487
H -1.1449 -0.2349 0.4550
F -0.7279 2.8689 0.9072
H -0.4685 0.9603 -0.6607
Si 1.0380 -1.0092 -0.4511
F 0.2498 2.4682 2.7850
F -1.5624 1.4281 2.2581

Harmonic vibrations (cm^-1): 32, 47, 63, 133, 163, 225, 234, 312, 438, 450, 511, 604, 626, 640, 672, 700, 705, 707, 782, 843, 880, 895, 970, 1081, 1195, 1256, 1265, 1295, 1354, 1488, 2094, 2284, 2289, 3050, 3108, 3443
Zero-point energy: 52.7 kcal/mol
Entropy at 298.15 K (vibrations below 60 cm^-1 counted as 60): 421.5 J/(mol K)
Rotational constants (GHz): 3.661, 0.546, 0.522

C#C[SiH2]CSC, C4H8SSi:

14
C#C[SiH2]CSC C4H8SSi
H -0.6351 -0.5478 -1.2207
C -1.0488 2.2900 0.2640
C -1.5784 3.2881 -0.1765
C -0.7848 -0.7037 -0.1517
H 1.1911 0.9299 0.8460
H -2.0394 4.1679 -0.5555
H 1.4853 -1.9260 -1.5826
H -0.7032 0.5369 2.2804
Si -0.2713 0.7588 0.8916
S 0.1159 -2.1878 0.3789
H 2.3103 -2.7635 -0.2567
H 2.1422 -1.0019 -0.2070
H -1.8447 -0.9123 -0.0015
C 1.6609 -1.9288 -0.5087

Harmonic vibrations (cm^-1): 51, 82, 107, 161, 196, 226, 272, 326, 485, 628, 686, 692, 695, 714, 737, 782, 821, 870, 962, 980, 982, 1120, 1163, 1358, 1420, 1475, 1492, 2088, 2267, 2278, 3044, 3050, 3110, 3133, 3148, 3446
Zero-point energy: 64.4 kcal/mol
Entropy at 298.15 K (vibrations below 60 cm^-1 counted as 60): 390.6 J/(mol K)
Rotational constants (GHz): 6.656, 0.942, 0.921

C#C[SiH2]Cc1ccncc1, C8H9NSi:

19
C#C[SiH2]Cc1ccncc1 C8H9NSi
C -0.5923 -1.5084 -1.8921
H 0.7309 2.4913 0.8582
H 2.2621 -0.4431 -2.9866
H 0.1770 -0.9045 2.0418
C 1.6347 -0.3066 -0.9391
H 0.2319 1.8858 3.1389
C 0.6153 -0.5884 -0.0319
C -1.7415 1.5428 1.3463
H -3.9680 1.5445 0.8761
C 0.7236 -0.2020 1.4109
C 1.4742 -0.6518 -2.2744
N 0.3835 -1.2458 -2.7651
C -2.9278 1.5398 1.0970
H -1.3590 -1.4407 0.1102
H -1.4736 -1.9889 -2.2971
C -0.5272 -1.2036 -0.5388
H 2.5477 0.1727 -0.6116
H 1.7666 -0.2115 1.7331
Si 0.0420 1.5184 1.7240

Harmonic vibrations (cm^-1): 26, 51, 89, 123, 222, 230, 316, 349, 384, 477, 514, 611, 620, 678, 694, 697, 700, 724, 755, 789, 831, 855, 878, 898, 963, 977, 1002, 1009, 1088, 1092, 1132, 1187, 1240, 1257, 1270, 1369, 1447, 1455, 1531, 1607, 1646, 2092, 2261, 2267, 3045, 3101, 3170, 3172, 3188, 3194, 3445
Zero-point energy: 89.7 kcal/mol
Entropy at 298.15 K (vibrations below 60 cm^-1 counted as 60): 417.3 J/(mol K)
Rotational constants (GHz): 2.051, 0.746, 0.615

C1CC([SiH2]C[C@@H]2CO2)C1, C7H14OSi:

23
C1CC([SiH2]C[C@@H]2CO2)C1 C7H14OSi
H 0.8771 -1.4754 -1.4404
H 2.0736 -1.0515 1.2576
C 0.6235 2.8133 0.8341
H -0.3019 3.3660 0.6786
H -1.7989 -2.5197 -0.3305
C 0.7478 1.6600 -0.1840
H 0.2680 1.7714 -1.1530
C 0.4515 1.7582 1.9470
H 0.6833 -2.9797 -0.5464
H 1.4504 3.5155 0.9173
O -1.6975 -0.7365 -1.4545
C 0.0478 0.7312 0.8502
H -0.0756 -1.7511 2.0674
H -0.2674 1.9591 2.7380
H -1.0307 0.7694 0.6845
C -1.1446 -1.9837 -1.0115
H -0.8716 -1.6843 -3.1703
C 0.3103 -1.9564 -0.6395
H -2.5605 -2.2333 -2.6950
Si 0.6193 -1.0331 0.9715
C -1.6082 -1.8199 -2.3880
H 1.4115 1.5023 2.3978
H 1.7926 1.3783 -0.3310

Harmonic vibrations (cm^-1): 34, 48, 69, 113, 133, 176, 266, 284, 370, 409, 505, 581, 663, 691, 732, 778, 786, 809, 859, 887, 903, 927, 940, 952, 959, 966, 1017, 1023, 1062, 1096, 1098, 1159, 1175, 1202, 1214, 1226, 1234, 1251, 1263, 1266, 1281, 1291, 1306, 1424, 1457, 1486, 1489, 1516, 1531, 2214, 2218, 3031, 3041, 3048, 3062, 3063, 3083, 3108, 3109, 3117, 3121, 3128, 3203
Zero-point energy: 122.2 kcal/mol
Entropy at 298.15 K (vibrations below 60 cm^-1 counted as 60): 426.8 J/(mol K)
Rotational constants (GHz): 2.430, 0.799, 0.671